## Heats of reaction, calculated (gas phase, 298.15 K, ±3 kJ/mol)

| reaction | type | heat of reaction (kJ/mol) |
| --- | --- | --- |
| COC(=O)C1CCN(CN)C(=O)C1 + ClCl = COC(=O)C1CC(=O)N(CN)C(Cl)C1 + Cl | chlorination of a saturated carbon | -142 |
| COC(=O)C1CCN(CN)C(=O)C1 + ClCl = NCN1CCC(C(=O)OCCl)CC1=O + Cl | chlorination of a saturated carbon | -116 |
| COC(=O)C1CCN(Cl)C(=O)C1 + ClCl = COC(=O)C1CC(=O)N(Cl)CC1Cl + Cl | chlorination of a saturated carbon | -120 |
| COC(=O)C1CCN(Cl)C(=O)C1 + ClCl = O=C(OCCl)C1CCN(Cl)C(=O)C1 + Cl | chlorination of a saturated carbon | -117 |
| COC(=O)C1CCN(N)C(=O)C1 + O = CO + NN1CCC(C(=O)O)CC1=O | hydrolysis of the C(=O)-O bond | 22 |
| COC(=O)C1CCN(N)C(=O)C1 + C = CC1CCN(N)C(=O)C1 + COC=O | exchange of groups with methane | 33 |
| COC(=O)C1CCN(NC(C)=O)C(=O)C1 + ClCl = COC(=O)C1CCN(NC(=O)CCl)C(=O)C1 + Cl | chlorination of a saturated carbon | -103 |
| COC(=O)C1CCN(NC(C)=O)C(=O)C1 + O = CC(=O)NN1CCC(C(=O)O)CC1=O + CO | hydrolysis of the C(=O)-O bond | 23 |
| COC(=O)C1CCN(O)C(=O)C1 + O = CO + O=C(O)C1CCN(O)C(=O)C1 | hydrolysis of the C(=O)-O bond | 22 |
| COC(=O)C1CCN(O)C(=O)C1 + C = CC1CCN(O)C(=O)C1 + COC=O | exchange of groups with methane | 32 |
| COC(=O)C1CCN(OC(C)=O)C(=O)C1 + C = CC(=O)ON1CCC(C)CC1=O + COC=O | exchange of groups with methane | 32 |
| COC(=O)C1CCN(OC(C)=O)C(=O)C1 + O = CC(=O)ON1CCC(C(=O)O)CC1=O + CO | hydrolysis of the C(=O)-O bond | 22 |
| COC(=O)C1CCN(S(C)(=O)=O)C(=O)C1 + ClCl = COC(=O)C1(Cl)CCN(S(C)(=O)=O)C(=O)C1 + Cl | chlorination of a saturated carbon | -114 |
| COC(=O)C1CCN(S(C)(=O)=O)C(=O)C1 + C = CC1CCN(S(C)(=O)=O)C(=O)C1 + COC=O | exchange of groups with methane | 35 |
| COC(=O)C1CCN(S)C(=O)C1 + ClCl = COC(=O)C1CC(=O)N(S)CC1Cl + Cl | chlorination of a saturated carbon | -120 |
| COC(=O)C1CCN(S)C(=O)C1 + O = CO + O=C(O)C1CCN(S)C(=O)C1 | hydrolysis of the C(=O)-O bond | 22 |